**Calculated conformers of CC(C)(C)[C@H](Br)Sc1ncc(OCNc2nnc[nH]2)nn1 (isolated molecules, atoms numbered as in the SMILES, hydrogens last, ±0.1 kcal/mol)**

conformer	shape	relative energy (kcal/mol)
1	C1-C2-C5-Br6 -174°; C2-C5-S7-C8 -160°; C5-S7-C8-N9 -173°; C10-C11-O12-C13 -177°; C11-O12-C13-N14 76°; hydrogen bond N19-H···N20 2.04 Å	0.00
2	C1-C2-C5-Br6 -172°; C2-C5-S7-C8 -160°; C5-S7-C8-N9 13°; C10-C11-O12-C13 174°; C11-O12-C13-N14 -74°; hydrogen bond N19-H···N20 2.06 Å	0.65
3	C1-C2-C5-Br6 67°; C2-C5-S7-C8 -160°; C5-S7-C8-N9 -170°; C10-C11-O12-C13 -179°; C11-O12-C13-N14 -64°; hydrogen bond N14-H···N20 2.27 Å	1.21
4	C1-C2-C5-Br6 -173°; C2-C5-S7-C8 -162°; C5-S7-C8-N9 15°; C10-C11-O12-C13 172°; C11-O12-C13-N14 104°; hydrogen bond N19-H···N20 2.01 Å	1.95
5	C1-C2-C5-Br6 -61°; C2-C5-S7-C8 -98°; C5-S7-C8-N9 -13°; C10-C11-O12-C13 -179°; C11-O12-C13-N14 71°	5.04